Bond lengths and angles (computed, isolated molecules, atoms numbered as in the SMILES, hydrogens last):

**CCN[C@H]1CCC[C@H]2O[C@@H](COc3cccc(OC)c3)CC[C@H]21**

{"bond": "C1-C2", "length_angstrom": 1.516}
{"bond": "C2-N3", "length_angstrom": 1.457}
{"bond": "N3-C4", "length_angstrom": 1.460}
{"bond": "C4-C5", "length_angstrom": 1.527}
{"bond": "C5-C6", "length_angstrom": 1.524}
{"bond": "C6-C7", "length_angstrom": 1.521}
{"bond": "C7-C8", "length_angstrom": 1.521}
{"bond": "C8-O9", "length_angstrom": 1.430}
{"bond": "O9-C10", "length_angstrom": 1.415}
{"bond": "C10-C11", "length_angstrom": 1.514}
{"bond": "C11-O12", "length_angstrom": 1.416}
{"bond": "O12-C13", "length_angstrom": 1.361}
{"bond": "C13:C14", "length_angstrom": 1.391}
{"bond": "C14:C15", "length_angstrom": 1.388}
{"bond": "C15:C16", "length_angstrom": 1.387}
{"bond": "C16:C17", "length_angstrom": 1.391}
{"bond": "C17-O18", "length_angstrom": 1.362}
{"bond": "O18-C19", "length_angstrom": 1.412}
{"bond": "C17:C20", "length_angstrom": 1.395}
{"bond": "C10-C21", "length_angstrom": 1.531}
{"bond": "C21-C22", "length_angstrom": 1.537}
{"bond": "C22-C23", "length_angstrom": 1.526}
{"bond": "C23-C4", "length_angstrom": 1.533}
{"bond": "C23-C8", "length_angstrom": 1.538}
{"bond": "C20:C13", "length_angstrom": 1.398}

{"angle": "C1-C2-N3", "value_degrees": 110.2}
{"angle": "C2-N3-C4", "value_degrees": 114.4}
{"angle": "N3-C4-C5", "value_degrees": 115.1}
{"angle": "N3-C4-C23", "value_degrees": 109.5}
{"angle": "C5-C4-C23", "value_degrees": 112.3}
{"angle": "C4-C5-C6", "value_degrees": 110.1}
{"angle": "C5-C6-C7", "value_degrees": 110.0}
{"angle": "C6-C7-C8", "value_degrees": 112.6}
{"angle": "C7-C8-O9", "value_degrees": 105.2}
{"angle": "C7-C8-C23", "value_degrees": 113.4}
{"angle": "O9-C8-C23", "value_degrees": 111.4}
{"angle": "C8-O9-C10", "value_degrees": 113.6}
{"angle": "O9-C10-C11", "value_degrees": 107.0}
{"angle": "O9-C10-C21", "value_degrees": 110.0}

**O=C(CCO)OB(O)c1cccc2c1CCCC2**

{"bond": "O1=C2", "length_angstrom": 1.209}
{"bond": "C2-C3", "length_angstrom": 1.506}
{"bond": "C3-C4", "length_angstrom": 1.518}
{"bond": "C4-O5", "length_angstrom": 1.415}
{"bond": "C2-O6", "length_angstrom": 1.346}
{"bond": "O6-B7", "length_angstrom": 1.423}
{"bond": "B7-O8", "length_angstrom": 1.342}
{"bond": "B7-C9", "length_angstrom": 1.559}
{"bond": "C9:C10", "length_angstrom": 1.401}
{"bond": "C10:C11", "length_angstrom": 1.388}
{"bond": "C11:C12", "length_angstrom": 1.384}
{"bond": "C12:C13", "length_angstrom": 1.396}
{"bond": "C13:C14", "length_angstrom": 1.401}
{"bond": "C14-C15", "length_angstrom": 1.515}
{"bond": "C15-C16", "length_angstrom": 1.523}
{"bond": "C16-C17", "length_angstrom": 1.519}
{"bond": "C17-C18", "length_angstrom": 1.519}
{"bond": "C14:C9", "length_angstrom": 1.417}
{"bond": "C18-C13", "length_angstrom": 1.512}

{"angle": "O1-C2-C3", "value_degrees": 123.1}
{"angle": "O1-C2-O6", "value_degrees": 123.8}
{"angle": "C3-C2-O6", "value_degrees": 113.1}
{"angle": "C2-C3-C4", "value_degrees": 115.0}
{"angle": "C3-C4-O5", "value_degrees": 112.3}
{"angle": "C2-O6-B7", "value_degrees": 124.4}
{"angle": "O6-B7-O8", "value_degrees": 120.4}
{"angle": "O6-B7-C9", "value_degrees": 114.6}
{"angle": "O8-B7-C9", "value_degrees": 125.0}
{"angle": "B7-C9-C10", "value_degrees": 117.0}
{"angle": "B7-C9-C14", "value_degrees": 124.0}
{"angle": "C10-C9-C14", "value_degrees": 118.9}
{"angle": "C9-C10-C11", "value_degrees": 121.5}
{"angle": "C10-C11-C12", "value_degrees": 118.9}

**CN(C)[C@H]1C(=O)OC[C@H]1S**

{"bond": "C1-N2", "length_angstrom": 1.461}
{"bond": "N2-C3", "length_angstrom": 1.458}
{"bond": "N2-C4", "length_angstrom": 1.444}
{"bond": "C4-C5", "length_angstrom": 1.533}
{"bond": "C5=O6", "length_angstrom": 1.194}
{"bond": "C5-O7", "length_angstrom": 1.354}
{"bond": "O7-C8", "length_angstrom": 1.433}
{"bond": "C8-C9", "length_angstrom": 1.523}
{"bond": "C9-S10", "length_angstrom": 1.820}
{"bond": "C9-C4", "length_angstrom": 1.529}

{"angle": "C1-N2-C3", "value_degrees": 109.2}
{"angle": "C1-N2-C4", "value_degrees": 112.1}
{"angle": "C3-N2-C4", "value_degrees": 109.8}
{"angle": "N2-C4-C5", "value_degrees": 115.9}
{"angle": "N2-C4-C9", "value_degrees": 115.9}
{"angle": "C5-C4-C9", "value_degrees": 100.8}
{"angle": "C4-C5-O6", "value_degrees": 129.6}
{"angle": "C4-C5-O7", "value_degrees": 108.3}
{"angle": "O6-C5-O7", "value_degrees": 122.1}
{"angle": "C5-O7-C8", "value_degrees": 110.3}
{"angle": "O7-C8-C9", "value_degrees": 105.4}
{"angle": "C8-C9-S10", "value_degrees": 110.1}
{"angle": "C8-C9-C4", "value_degrees": 99.9}
{"angle": "S10-C9-C4", "value_degrees": 111.8}

**CN(C)[C@H]1C(=O)OC[C@@H]1S**

{"bond": "C1-N2", "length_angstrom": 1.459}
{"bond": "N2-C3", "length_angstrom": 1.457}
{"bond": "N2-C4", "length_angstrom": 1.441}
{"bond": "C4-C5", "length_angstrom": 1.534}
{"bond": "C5=O6", "length_angstrom": 1.196}
{"bond": "C5-O7", "length_angstrom": 1.357}
{"bond": "O7-C8", "length_angstrom": 1.440}
{"bond": "C8-C9", "length_angstrom": 1.522}
{"bond": "C9-S10", "length_angstrom": 1.804}
{"bond": "C9-C4", "length_angstrom": 1.522}

{"angle": "C1-N2-C3", "value_degrees": 110.7}
{"angle": "C1-N2-C4", "value_degrees": 112.2}
{"angle": "C3-N2-C4", "value_degrees": 114.0}
{"angle": "N2-C4-C5", "value_degrees": 117.8}
{"angle": "N2-C4-C9", "value_degrees": 115.4}
{"angle": "C5-C4-C9", "value_degrees": 101.4}
{"angle": "C4-C5-O6", "value_degrees": 128.4}
{"angle": "C4-C5-O7", "value_degrees": 109.0}
{"angle": "O6-C5-O7", "value_degrees": 122.7}
{"angle": "C5-O7-C8", "value_degrees": 109.9}
{"angle": "O7-C8-C9", "value_degrees": 104.7}
{"angle": "C8-C9-S10", "value_degrees": 112.5}
{"angle": "C8-C9-C4", "value_degrees": 101.0}
{"angle": "S10-C9-C4", "value_degrees": 114.3}

**CC[C@]1(NN)NCC[C@]23CC[C@@H](F)[C@]2(OC(F)(F)F)CSC[C@H]13**

{"bond": "C1-C2", "length_angstrom": 1.523}
{"bond": "C2-C3", "length_angstrom": 1.537}
{"bond": "C3-N4", "length_angstrom": 1.478}
{"bond": "N4-N5", "length_angstrom": 1.427}
{"bond": "C3-N6", "length_angstrom": 1.450}
{"bond": "N6-C7", "length_angstrom": 1.457}
{"bond": "C7-C8", "length_angstrom": 1.522}
{"bond": "C8-C9", "length_angstrom": 1.541}
{"bond": "C9-C10", "length_angstrom": 1.553}
{"bond": "C10-C11", "length_angstrom": 1.548}
{"bond": "C11-C12", "length_angstrom": 1.524}
{"bond": "C12-F13", "length_angstrom": 1.382}
{"bond": "C12-C14", "length_angstrom": 1.522}
{"bond": "C14-O15", "length_angstrom": 1.453}
{"bond": "O15-C16", "length_angstrom": 1.339}
{"bond": "C16-F17", "length_angstrom": 1.331}
{"bond": "C16-F18", "length_angstrom": 1.331}
{"bond": "C16-F19", "length_angstrom": 1.337}
{"bond": "C14-C20", "length_angstrom": 1.513}
{"bond": "C20-S21", "length_angstrom": 1.798}
{"bond": "S21-C22", "length_angstrom": 1.806}
{"bond": "C22-C23", "length_angstrom": 1.541}
{"bond": "C23-C3", "length_angstrom": 1.550}
{"bond": "C14-C9", "length_angstrom": 1.557}
{"bond": "C23-C9", "length_angstrom": 1.551}

{"angle": "C1-C2-C3", "value_degrees": 114.8}
{"angle": "C2-C3-N4", "value_degrees": 110.9}
{"angle": "C2-C3-N6", "value_degrees": 106.5}
{"angle": "C2-C3-C23", "value_degrees": 112.9}
{"angle": "N4-C3-N6", "value_degrees": 110.8}
{"angle": "N4-C3-C23", "value_degrees": 106.8}
{"angle": "N6-C3-C23", "value_degrees": 108.9}
{"angle": "C3-N4-N5", "value_degrees": 111.1}
{"angle": "C3-N6-C7", "value_degrees": 113.9}
{"angle": "N6-C7-C8", "value_degrees": 110.0}
{"angle": "C7-C8-C9", "value_degrees": 110.9}
{"angle": "C8-C9-C10", "value_degrees": 108.5}
{"angle": "C8-C9-C14", "value_degrees": 112.4}
{"angle": "C8-C9-C23", "value_degrees": 108.5}

**O=[N+]([O-])/C=C/[C@H](O)C1CC1**

{"bond": "O1=N2", "length_angstrom": 1.225}
{"bond": "N2-O3", "length_angstrom": 1.223}
{"bond": "N2-C4", "length_angstrom": 1.456}
{"bond": "C4=C5", "length_angstrom": 1.326}
{"bond": "C5-C6", "length_angstrom": 1.492}
{"bond": "C6-O7", "length_angstrom": 1.415}
{"bond": "C6-C8", "length_angstrom": 1.505}
{"bond": "C8-C9", "length_angstrom": 1.505}
{"bond": "C9-C10", "length_angstrom": 1.503}
{"bond": "C10-C8", "length_angstrom": 1.499}

{"angle": "O1-N2-O3", "value_degrees": 125.0}
{"angle": "O1-N2-C4", "value_degrees": 115.8}
{"angle": "O3-N2-C4", "value_degrees": 119.3}
{"angle": "N2-C4-C5", "value_degrees": 120.0}
{"angle": "C4-C5-C6", "value_degrees": 123.4}
{"angle": "C5-C6-O7", "value_degrees": 108.6}
{"angle": "C5-C6-C8", "value_degrees": 110.7}
{"angle": "O7-C6-C8", "value_degrees": 111.9}
{"angle": "C6-C8-C9", "value_degrees": 118.3}
{"angle": "C6-C8-C10", "value_degrees": 118.9}
{"angle": "C9-C8-C10", "value_degrees": 60.1}
{"angle": "C8-C9-C10", "value_degrees": 59.8}
{"angle": "C9-C10-C8", "value_degrees": 60.2}